Conformers (calculated, gas phase, atoms numbered as in the SMILES, hydrogens last, machine-learned potential, ±0.4 kJ/mol)

**CC(=O)[C@H]1CC[C@H]2CSC[C@@H]([Si](C)(C)C)C[C@H]21**

conformer: shape | relative energy (kJ/mol)
1: C1-C2-C4-C5 179°; C10-C11-Si12-C13 70° | 0.0
2: C1-C2-C4-C5 96°; C10-C11-Si12-C13 -51° | 4.2
3: C1-C2-C4-C5 42°; C10-C11-Si12-C13 72° | 6.4
4: C1-C2-C4-C5 96°; C10-C11-Si12-C13 85° | 7.6
5: C1-C2-C4-C5 37°; C10-C11-Si12-C13 -169° | 9.6

**CC(=O)[C@H]1CC[C@@H]2CSC[C@H]([Si](C)(C)C)C[C@H]21**

1: C1-C2-C4-C5 138°; C10-C11-Si12-C13 -75° | 0.0
2: C1-C2-C4-C5 158°; C10-C11-Si12-C13 -175° | 0.4
3: C1-C2-C4-C5 96°; C10-C11-Si12-C13 63° | 3.1
4: C1-C2-C4-C5 143°; C10-C11-Si12-C13 68° | 5.3
5: C1-C2-C4-C5 -16°; C10-C11-Si12-C13 66° | 6.8

**C=C(CC)CN(CNC[C@H]1CC[C@@H]2CCOC[C@H]2S1)c1cnco1**

1: C1-C2-C3-C4 1°; C1-C2-C5-N6 137°; C2-C5-N6-C7 151°; C5-N6-C7-N8 60°; N6-C7-N8-C9 61°; C9 on C10 equatorial; C14 on C13 equatorial; C17 on C18 equatorial; C12 on C13 equatorial; S19 on C18 equatorial | 0.0
2: C1-C2-C3-C4 -2°; C1-C2-C5-N6 -5°; C2-C5-N6-C7 136°; C5-N6-C7-N8 67°; N6-C7-N8-C9 -175°; C9 on C10 equatorial; C14 on C13 equatorial; C17 on C18 equatorial; C12 on C13 equatorial; S19 on C18 equatorial | 5.6
3: C1-C2-C3-C4 -124°; C1-C2-C5-N6 -132°; C2-C5-N6-C7 -156°; C5-N6-C7-N8 -55°; N6-C7-N8-C9 -61° | 12.3
4: C1-C2-C3-C4 3°; C1-C2-C5-N6 9°; C2-C5-N6-C7 72°; C5-N6-C7-N8 56°; N6-C7-N8-C9 50°; C9 on C10 equatorial; C14 on C13 equatorial; C17 on C18 equatorial; C12 on C13 equatorial; S19 on C18 equatorial | 13.3
5: C1-C2-C3-C4 -120°; C1-C2-C5-N6 -140°; C2-C5-N6-C7 -154°; C5-N6-C7-N8 -65°; N6-C7-N8-C9 177° | 17.5

**C=C(CC)CN(CNC[C@H]1CC[C@@H]2CCOC[C@@H]2S1)c1cnco1**

1: C1-C2-C3-C4 -101°; C1-C2-C5-N6 10°; C2-C5-N6-C7 -133°; C5-N6-C7-N8 -56°; N6-C7-N8-C9 -88°; C9 on C10 equatorial; C14 on C13 equatorial; C17 on C18 axial; C12 on C13 axial; S19 on C18 equatorial | 0.0
2: C1-C2-C3-C4 117°; C1-C2-C5-N6 118°; C2-C5-N6-C7 -72°; C5-N6-C7-N8 94°; N6-C7-N8-C9 61° | 10.5
3: C1-C2-C3-C4 0°; C1-C2-C5-N6 -3°; C2-C5-N6-C7 -78°; C5-N6-C7-N8 -121°; N6-C7-N8-C9 56° | 21.0
4: C1-C2-C3-C4 -97°; C1-C2-C5-N6 120°; C2-C5-N6-C7 -69°; C5-N6-C7-N8 -111°; N6-C7-N8-C9 57° | 22.6
5: C1-C2-C3-C4 -1°; C1-C2-C5-N6 1°; C2-C5-N6-C7 80°; C5-N6-C7-N8 113°; N6-C7-N8-C9 -57° | 23.4

**O=C(O)c1cc(C2CC2)ccn1**

1: O1-C2-O3-H13 180°; O1-C2-C4-C5 0°; C5-C6-C7-C8 -35°; hydrogen bond O3-H···N12 1.97 Å | 0.0
2: O1-C2-O3-H13 -180°; O1-C2-C4-C5 0°; C5-C6-C7-C8 145°; hydrogen bond O3-H···N12 1.97 Å | 1.2
3: O1-C2-O3-H13 180°; O1-C2-C4-C5 0°; C5-C6-C7-C8 -117°; hydrogen bond O3-H···N12 1.98 Å | 8.3
4: O1-C2-O3-H13 0°; O1-C2-C4-C5 0°; C5-C6-C7-C8 -35° | 17.5
5: O1-C2-O3-H13 0°; O1-C2-C4-C5 0°; C5-C6-C7-C8 -145° | 18.4

**C=CC(=C)c1ccc(Cl)cc1**

1: C1-C2-C3-C4 -180°; C2-C3-C5-C6 -90° | 0.0
2: C1-C2-C3-C4 40°; C2-C3-C5-C6 -148° | 2.9